Computed conformers (gas phase, atoms numbered as in the SMILES, hydrogens last, ±0.4 kJ/mol):

C=C(CO/C=C/OC(F)(F)F)C(N)=O

conformer	shape	ΔE (kJ/mol)
1	C1-C2-C3-O4 -118°; C2-C3-O4-C5 179°; C3-O4-C5-C6 0°; C5-C6-O7-C8 -122°; C6-O7-C8-F9 -57°	0.0
2	C1-C2-C3-O4 130°; C2-C3-O4-C5 -74°; C3-O4-C5-C6 0°; C5-C6-O7-C8 -124°; C6-O7-C8-F9 -58°	1.1
3	C1-C2-C3-O4 -29°; C2-C3-O4-C5 -77°; C3-O4-C5-C6 2°; C5-C6-O7-C8 123°; C6-O7-C8-F9 -63°	2.9
4	C1-C2-C3-O4 3°; C2-C3-O4-C5 179°; C3-O4-C5-C6 0°; C5-C6-O7-C8 -178°; C6-O7-C8-F9 61°	4.0
5	C1-C2-C3-O4 -130°; C2-C3-O4-C5 76°; C3-O4-C5-C6 -4°; C5-C6-O7-C8 -176°; C6-O7-C8-F9 60°	4.3

CS(=O)(=O)[C@H]1CCCC[C@H]1CCCn1nncc1C[C@H](O)CO

conformer	shape	ΔE (kJ/mol)
1	C1-S2-C5-C6 -175°; C9-C10-C11-C12 -55°; C10-C11-C12-C13 -56°; C11-C12-C13-N14 -174°; C12-C13-N14-N15 -92°; S2 on C5 equatorial; C11 on C10 axial; hydrogen bond O21-H···O23 2.21 Å	0.0
2	C1-S2-C5-C6 76°; C9-C10-C11-C12 -65°; C10-C11-C12-C13 -175°; C11-C12-C13-N14 -180°; C12-C13-N14-N15 88°; S2 on C5 equatorial; C11 on C10 axial	7.4
3	C1-S2-C5-C6 48°; C9-C10-C11-C12 -60°; C10-C11-C12-C13 -162°; C11-C12-C13-N14 80°; C12-C13-N14-N15 -79°; S2 on C5 axial; C11 on C10 equatorial	8.9
4	C1-S2-C5-C6 44°; C9-C10-C11-C12 -62°; C10-C11-C12-C13 -58°; C11-C12-C13-N14 -174°; C12-C13-N14-N15 -88°; S2 on C5 axial; C11 on C10 equatorial; hydrogen bond O21-H···O23 2.22 Å	9.3
5	C1-S2-C5-C6 45°; C9-C10-C11-C12 -71°; C10-C11-C12-C13 -179°; C11-C12-C13-N14 172°; C12-C13-N14-N15 44°; S2 on C5 axial; C11 on C10 equatorial	11.6

CS(=O)(=O)[C@H]1CCCC[C@@H]1CCCn1nncc1C[C@H](O)CO

conformer	shape	ΔE (kJ/mol)
1	C1-S2-C5-C6 158°; C9-C10-C11-C12 61°; C10-C11-C12-C13 58°; C11-C12-C13-N14 53°; C12-C13-N14-N15 -94°; S2 on C5 axial; C11 on C10 axial; hydrogen bond O23-H···O21 2.28 Å	0.0
2	C1-S2-C5-C6 68°; C9-C10-C11-C12 71°; C10-C11-C12-C13 71°; C11-C12-C13-N14 -70°; C12-C13-N14-N15 -48°; hydrogen bond O21-H···O23 2.22 Å	0.3
3	C1-S2-C5-C6 -57°; C9-C10-C11-C12 80°; C10-C11-C12-C13 65°; C11-C12-C13-N14 -95°; C12-C13-N14-N15 106°	5.9
4	C1-S2-C5-C6 154°; C9-C10-C11-C12 161°; C10-C11-C12-C13 150°; C11-C12-C13-N14 -61°; C12-C13-N14-N15 -62°; S2 on C5 axial; C11 on C10 axial	7.0
5	C1-S2-C5-C6 65°; C9-C10-C11-C12 73°; C10-C11-C12-C13 178°; C11-C12-C13-N14 56°; C12-C13-N14-N15 64°; hydrogen bond O21-H···O23 2.22 Å	9.1

CS(=O)(=O)[C@H]1CCCC[C@@H]1CCCn1nncc1C[C@@H](O)CO

conformer	shape	ΔE (kJ/mol)
1	C1-S2-C5-C6 57°; C9-C10-C11-C12 172°; C10-C11-C12-C13 100°; C11-C12-C13-N14 57°; C12-C13-N14-N15 -97°; S2 on C5 axial; C11 on C10 axial	0.0
2	C1-S2-C5-C6 159°; C9-C10-C11-C12 53°; C10-C11-C12-C13 55°; C11-C12-C13-N14 173°; C12-C13-N14-N15 71°; S2 on C5 axial; C11 on C10 axial	3.6
3	C1-S2-C5-C6 66°; C9-C10-C11-C12 166°; C10-C11-C12-C13 -173°; C11-C12-C13-N14 63°; C12-C13-N14-N15 72°; S2 on C5 axial; C11 on C10 axial; hydrogen bond O23-H···O21 2.27 Å	3.8
4	C1-S2-C5-C6 58°; C9-C10-C11-C12 -46°; C10-C11-C12-C13 -47°; C11-C12-C13-N14 -58°; C12-C13-N14-N15 126°; hydrogen bond O21-H···O4 2.01 Å	6.4
5	C1-S2-C5-C6 -79°; C9-C10-C11-C12 160°; C10-C11-C12-C13 -180°; C11-C12-C13-N14 60°; C12-C13-N14-N15 76°; S2 on C5 axial; C11 on C10 axial	10.1

CC(=O)N[C@@H]1[C@H]2[C@H](c3ccc([N+](=O)[O-])cc3)[C@@H]12

conformer	shape	ΔE (kJ/mol)
1	C1-C2-N4-C5 173°; C2-N4-C5-C6 160°; C6-C7-C8-C9 -35°; C10-C11-N12-O13 180°	0.0
2	C1-C2-N4-C5 -177°; C2-N4-C5-C6 33°; C6-C7-C8-C9 -35°; C10-C11-N12-O13 -1°	2.8
3	C1-C2-N4-C5 10°; C2-N4-C5-C6 -87°; C6-C7-C8-C9 -35°; C10-C11-N12-O13 179°	4.1
4	C1-C2-N4-C5 -177°; C2-N4-C5-C6 -111°; C6-C7-C8-C9 -131°; C10-C11-N12-O13 -180°	9.0
5	C1-C2-N4-C5 177°; C2-N4-C5-C6 160°; C6-C7-C8-C9 -125°; C10-C11-N12-O13 -179°	9.3

CN[C@H](n1c(Br)nc2c(C(F)(F)F)cnnc21)[Si](C)(C)C

conformer	shape	ΔE (kJ/mol)
1	C1-N2-C3-N4 -58°; N2-C3-N4-C5 129°; C8-C9-C10-F11 -57°; N2-C3-Si18-C19 34°	0.0
2	C1-N2-C3-N4 -54°; N2-C3-N4-C5 -60°; C8-C9-C10-F11 -58°; N2-C3-Si18-C19 -91°	8.9
3	C1-N2-C3-N4 -55°; N2-C3-N4-C5 -56°; C8-C9-C10-F11 -57°; N2-C3-Si18-C19 -80°	9.3